Conformers, computed (gas phase, atoms numbered as in the SMILES, hydrogens last, machine-learned potential, ±0.004 eV)

Nc1ccc(-c2ccnc(CCO)n2)cc1

{"conformer": "1", "shape": "H17-N1-C2-C3 -25°; C4-C5-C6-C7 -11°; N9-C10-C11-C12 -26°; C10-C11-C12-O13 69°; C11-C12-O13-H27 -58°; hydrogen bond O13-H···N9 2.06 Å", "delta_e_ev": 0.000}
{"conformer": "2", "shape": "H17-N1-C2-C3 158°; C4-C5-C6-C7 -6°; N9-C10-C11-C12 -30°; C10-C11-C12-O13 70°; C11-C12-O13-H27 -57°; hydrogen bond O13-H···N9 2.05 Å", "delta_e_ev": 0.002}
{"conformer": "3", "shape": "H17-N1-C2-C3 158°; C4-C5-C6-C7 -160°; N9-C10-C11-C12 -130°; C10-C11-C12-O13 -69°; C11-C12-O13-H27 47°; hydrogen bond O13-H···N14 2.01 Å", "delta_e_ev": 0.008}

Nc1ccnc(O)n1

{"conformer": "1", "shape": "H9-N1-C2-C3 -168°; N5-C6-O7-H13 0°", "delta_e_ev": 0.000}
{"conformer": "2", "shape": "H9-N1-C2-C3 20°; N5-C6-O7-H13 180°", "delta_e_ev": 0.031}

Nc1nccc(B(O)O)n1

{"conformer": "1", "shape": "H11-N1-C2-N3 -18°; C5-C6-B7-O8 -180°; C6-B7-O8-H15 0°; C6-B7-O9-H16 180°; hydrogen bond O8-H···N10 2.23 Å", "delta_e_ev": 0.000}
{"conformer": "2", "shape": "H11-N1-C2-N3 -16°; C5-C6-B7-O8 -178°; C6-B7-O8-H15 0°; C6-B7-O9-H16 0°; hydrogen bond O8-H···N10 2.19 Å", "delta_e_ev": 0.135}
{"conformer": "3", "shape": "H11-N1-C2-N3 -17°; C5-C6-B7-O8 -178°; C6-B7-O8-H15 180°; C6-B7-O9-H16 0°", "delta_e_ev": 0.298}

O=C(O)Cc1ccnc(-c2ccccc2)n1

{"conformer": "1", "shape": "O1-C2-O3-H17 175°; O1-C2-C4-C5 -143°; C2-C4-C5-C6 131°; N8-C9-C10-C11 171°; hydrogen bond O3-H···N16 1.81 Å", "delta_e_ev": 0.000}
{"conformer": "2", "shape": "O1-C2-O3-H17 0°; O1-C2-C4-C5 -15°; C2-C4-C5-C6 64°; N8-C9-C10-C11 180°", "delta_e_ev": 0.043}
{"conformer": "3", "shape": "O1-C2-O3-H17 -1°; O1-C2-C4-C5 -21°; C2-C4-C5-C6 55°; N8-C9-C10-C11 -178°", "delta_e_ev": 0.044}
{"conformer": "4", "shape": "O1-C2-O3-H17 0°; O1-C2-C4-C5 9°; C2-C4-C5-C6 -80°; N8-C9-C10-C11 -1°", "delta_e_ev": 0.048}
{"conformer": "5", "shape": "O1-C2-O3-H17 0°; O1-C2-C4-C5 72°; C2-C4-C5-C6 -52°; N8-C9-C10-C11 0°", "delta_e_ev": 0.053}

O=C(O)Cc1ccnc(C2CCC2)n1

{"conformer": "1", "shape": "O1-C2-O3-H15 175°; O1-C2-C4-C5 -144°; C2-C4-C5-C6 136°; N8-C9-C10-C11 -56°; hydrogen bond O3-H···N14 1.80 Å", "delta_e_ev": 0.000}
{"conformer": "2", "shape": "O1-C2-O3-H15 -174°; O1-C2-C4-C5 143°; C2-C4-C5-C6 -135°; N8-C9-C10-C11 -134°; hydrogen bond O3-H···N14 1.79 Å", "delta_e_ev": 0.002}
{"conformer": "3", "shape": "O1-C2-O3-H15 175°; O1-C2-C4-C5 -142°; C2-C4-C5-C6 132°; N8-C9-C10-C11 -145°; hydrogen bond O3-H···N14 1.80 Å", "delta_e_ev": 0.026}
{"conformer": "4", "shape": "O1-C2-O3-H15 174°; O1-C2-C4-C5 -142°; C2-C4-C5-C6 133°; N8-C9-C10-C11 33°; hydrogen bond O3-H···N14 1.81 Å", "delta_e_ev": 0.035}
{"conformer": "5", "shape": "O1-C2-O3-H15 174°; O1-C2-C4-C5 -143°; C2-C4-C5-C6 134°; N8-C9-C10-C11 -145°; hydrogen bond O3-H···N14 1.79 Å", "delta_e_ev": 0.048}

O=C(O)Cc1ccnc([C@H]2CO2)n1

{"conformer": "1", "shape": "O1-C2-O3-H14 175°; O1-C2-C4-C5 -142°; C2-C4-C5-C6 129°; N8-C9-C10-C11 143°; hydrogen bond O3-H···N13 1.85 Å", "delta_e_ev": 0.000}
{"conformer": "2", "shape": "O1-C2-O3-H14 -174°; O1-C2-C4-C5 142°; C2-C4-C5-C6 -138°; N8-C9-C10-C11 139°; hydrogen bond O3-H···N13 1.80 Å", "delta_e_ev": 0.006}
{"conformer": "3", "shape": "O1-C2-O3-H14 0°; O1-C2-C4-C5 15°; C2-C4-C5-C6 -73°; N8-C9-C10-C11 153°", "delta_e_ev": 0.049}